Geometry of OCc1cnoc1, C4H5NO2 (computed, isolated molecules, Å, at the energy minimum)

12
OCc1cnoc1 C4H5NO2
H 1.9530 0.0920 0.7284
O -2.2844 -0.2668 0.5839
N -2.0347 1.1043 0.5583
C -1.1309 -0.9132 0.3649
C -0.1078 -0.0403 0.2009
H -1.1854 -1.9879 0.3580
C -0.7542 1.2223 0.3339
H -0.3240 2.2076 0.2639
C 1.3322 -0.3183 -0.0653
O 1.7943 0.3012 -1.2559
H 1.2444 -0.0026 -1.9812
H 1.4974 -1.3984 -0.0898

Rotational constants (GHz): 7.308, 1.859, 1.592